**Computed conformers (isolated molecules, atoms numbered as in the SMILES, hydrogens last, ±0.1 kcal/mol)**

**CO[C@H]1N[C@H]1[C@@H]1CO1**

conformer: shape | energy above the lowest (kcal/mol)
1: C1-O2-C3-N4 75°; N4-C5-C6-C7 -1° | 0.00
2: C1-O2-C3-N4 -153°; N4-C5-C6-C7 -125° | 0.55
3: C1-O2-C3-N4 -158°; N4-C5-C6-C7 -117° | 1.03

**CO[C@H]1N[C@@H]1[C@H]1CO1**

1: C1-O2-C3-N4 75°; N4-C5-C6-C7 -118° | 0.00
2: C1-O2-C3-N4 -158°; N4-C5-C6-C7 122° | 1.63
3: C1-O2-C3-N4 74°; N4-C5-C6-C7 109° | 1.75

**CO[C@H]1N[C@@H]1[C@@H]1CO1**

1: C1-O2-C3-N4 76°; N4-C5-C6-C7 45° | 0.00
2: C1-O2-C3-N4 -158°; N4-C5-C6-C7 44° | 1.97
3: C1-O2-C3-N4 -163°; N4-C5-C6-C7 22° | 2.38
4: C1-O2-C3-N4 -159°; N4-C5-C6-C7 -83° | 3.33
5: C1-O2-C3-N4 74°; N4-C5-C6-C7 -84° | 3.66